Distorted molecules, computed positions (pm) and forces (nN, ±0.014). Atoms in the order of the SMILES, hydrogens last

# CC[C@@H]1C(=O)OC[C@@H]1COC

Energy above the relaxed shape: 575 zJ

{"atoms": ["C", "C", "C", "C", "O", "O", "C", "C", "C", "O", "C", "H", "H", "H", "H", "H", "H", "H", "H", "H", "H", "H", "H", "H", "H"],
 "positions": [[166.8, -149.5, -248.1], [112.0, -40.2, -148.1], [57.9, -111.0, -23.4], [-82.7, -177.3, -34.3], [-123.3, -231.8, -142.7], [-134.1, -179.3, 72.6], [-53.6, -116.9, 172.0], [44.1, -17.3, 85.2], [-33.4, 106.8, 65.7], [-72.0, 168.3, 185.6], [-141.5, 304.3, 153.3], [85.8, -208.6, -276.6], [198.8, -103.7, -354.1], [256.2, -194.5, -208.5], [32.0, 19.9, -203.9], [197.9, 18.7, -125.0], [134.3, -192.4, 9.4], [-138.1, -49.1, 228.7], [-1.4, -181.3, 237.3], [112.6, 14.5, 151.3], [-121.8, 93.5, 0.8], [26.4, 169.1, -15.1], [-150.4, 347.0, 240.5], [-229.2, 288.4, 94.7], [-69.5, 374.5, 96.6]],
 "forces": [[1.142, 5.43, -3.39], [-1.086, -2.847, -4.019], [3.541, -0.738, -3.344], [7.197, -2.941, -18.688], [1.168, 3.086, 5.858], [-6.486, -1.785, 11.865], [-4.273, 8.259, 1.663], [-8.481, -3.059, 4.821], [-0.97, 2.884, -6.284], [-0.864, 4.272, -1.786], [6.482, -4.619, -6.644], [-1.424, -2.71, 0.072], [-0.749, -0.829, 3.783], [-0.082, -1.054, 0.304], [1.767, -1.119, 1.687], [0.362, 1.367, 0.798], [-2.099, 1.677, -1.035], [4.058, -2.929, -1.297], [0.498, -1.811, 0.64], [5.838, 0.353, 2.955], [-0.442, -0.876, 0.611], [-0.767, -0.342, 3.382], [-1.884, 3.045, 7.451], [-1.04, -0.375, -0.17], [-1.405, -2.339, 0.767]]}

Bond to hydrogen, length, relaxed length, force on H away from its neighbour:
C1–H12 104.2 108.7 2.623
C1–H13 119.8 108.8 -3.863
C1–H14 107.6 109.1 0.484
C2–H15 114.6 109.1 -2.643
C2–H16 106.7 109.2 1.219
C3–H17 116.4 109.6 -2.843
C7–H18 122.3 108.6 -5.030
C7–H19 105.5 109.0 1.748
C8–H20 100.4 108.9 6.043
C9–H21 110.5 109.9 0.100
C9–H22 118.3 109.5 -2.879
C11–H23 97.5 108.5 8.169
C11–H24 106.7 109.4 1.004
C11–H25 115.4 109.4 -2.675

# FC(F)(F)C=S

Energy above the relaxed shape: 454 zJ

{"atoms": ["F", "C", "F", "F", "C", "S", "H"],
 "positions": [[92.4, 49.6, -114.1], [11.4, -19.5, -53.5], [-106.4, -3.3, -113.7], [8.7, -132.5, -76.9], [-20.7, 17.7, 85.9], [71.9, 125.0, 161.7], [-83.8, -29.8, 149.7]],
 "forces": [[7.494, 4.311, -3.231], [-10.608, 11.346, 4.916], [-8.936, 8.662, -3.438], [9.286, -25.801, -0.912], [6.218, 3.328, 1.133], [0.386, 1.18, 0.468], [-3.839, -3.025, 1.064]]}

Bond to hydrogen, length, relaxed length, force on H away from its neighbour:
C5–H7 101.5 108.5 4.470

# CC/C=C\C(=O)Cc1cccs1

Energy above the relaxed shape: 725 zJ

{"atoms": ["C", "C", "C", "C", "C", "O", "C", "C", "C", "C", "C", "S", "H", "H", "H", "H", "H", "H", "H", "H", "H", "H", "H", "H"],
 "positions": [[-297.3, 22.1, 237.1], [-243.8, 154.6, 151.0], [-93.3, 132.6, 130.8], [-31.7, 109.1, 26.9], [-75.7, 21.4, -69.3], [-181.2, -21.5, -76.6], [16.5, 6.1, -200.4], [149.4, -81.7, -170.9], [272.7, -44.5, -162.0], [360.5, -139.6, -116.3], [289.0, -257.4, -93.7], [111.5, -237.1, -108.9], [-246.6, 26.1, 328.9], [-398.5, 24.8, 241.0], [-257.2, -65.1, 175.3], [-268.8, 233.7, 197.3], [-286.6, 126.8, 57.2], [-34.3, 200.5, 224.0], [90.3, 106.1, 39.9], [61.3, 106.6, -224.9], [-45.0, -37.0, -283.6], [314.6, 58.0, -183.0], [458.5, -129.3, -89.5], [327.9, -339.8, -51.1]],
 "forces": [[6.774, 1.267, -5.177], [3.497, -15.847, -3.731], [-6.31, 11.416, 16.022], [15.404, -2.847, -3.365], [8.211, 2.409, -9.136], [-11.07, -5.416, 0.206], [3.718, -0.402, 1.238], [-11.94, 1.518, -0.597], [5.982, 7.199, -1.205], [-4.596, -5.955, 0.672], [-1.677, 4.374, -0.413], [4.742, -0.516, -0.894], [0.402, -0.396, 2.354], [-4.639, -0.181, 0.568], [-1.386, 1.561, 1.651], [-2.543, 9.451, 4.61], [-1.178, 1.623, -1.117], [-2.078, -3.793, -4.142], [-4.702, 0.761, -1.149], [-1.401, -1.249, -0.014], [0.983, 0.724, 1.33], [-1.651, -1.678, -0.059], [3.778, 0.449, 0.367], [1.677, -4.474, 1.983]]}

Bond to hydrogen, length, relaxed length, force on H away from its neighbour:
C1–H13 104.9 109.1 2.238
C1–H14 101.3 108.9 4.651
C1–H15 114.2 108.8 -2.573
C2–H16 95.0 109.1 10.785
C2–H17 106.8 108.6 1.031
C3–H18 129.5 108.6 -5.915
C4–H19 122.7 108.3 -4.814
C7–H20 112.7 109.2 -1.667
C7–H21 112.1 108.9 -1.805
C9–H22 112.7 108.0 -2.129
C10–H23 102.1 107.8 3.767
C11–H24 100.6 107.6 5.153